Distorted molecules: computed forces (eV/Å, ±0.009) and positions (Å); atoms in the order of the SMILES, hydrogens last

C=C[C@H](C)S/C=C/c1ccc([N+](=O)[O-])cc1

Energy above the relaxed shape: 1.317 eV

C1: force (0.589, -1.082, -0.718); at (-2.028, 2.334, -1.984)
C2: force (-2.645, -1.215, -0.488); at (-1.883, 1.306, -2.800)
C3: force (4.853, 0.937, 2.154); at (-0.678, 0.858, -3.401)
C4: force (-2.120, -0.540, -1.164); at (-0.639, 0.737, -4.862)
S5: force (-0.388, 0.091, -1.338); at (-0.156, -0.840, -2.737)
C6: force (0.183, 1.403, 2.769); at (-0.046, -0.539, -1.081)
C7: force (-0.648, -0.914, -1.522); at (0.759, -1.203, -0.189)
C8: force (-0.805, 1.611, -1.374); at (0.798, -1.087, 1.272)
C9: force (-2.844, 0.704, -2.487); at (0.022, -0.151, 1.956)
C10: force (1.217, 0.052, 0.099); at (0.031, -0.067, 3.317)
C11: force (0.431, -0.634, 0.131); at (1.004, -0.766, 3.986)
N12: force (0.998, -1.969, -1.987); at (1.156, -0.574, 5.456)
O13: force (-0.687, 1.045, 1.060); at (0.453, 0.237, 5.980)
O14: force (-0.278, 0.563, 0.438); at (1.984, -1.313, 5.988)
C15: force (1.685, -0.032, 5.791); at (1.837, -1.660, 3.289)
C16: force (1.340, -2.036, -3.639); at (1.712, -1.805, 1.992)
H17: force (1.321, 0.858, 0.299); at (-1.230, 2.916, -1.654)
H18: force (-2.265, 0.646, 0.929); at (-2.954, 2.548, -1.613)
H19: force (0.572, 1.052, 0.574); at (-2.746, 0.644, -3.109)
H20: force (-1.662, -1.215, -0.914); at (0.211, 1.545, -3.007)
H21: force (0.166, -0.049, 0.302); at (-0.887, 1.658, -5.399)
H22: force (0.406, 0.387, -0.182); at (-1.426, -0.005, -5.126)
H23: force (1.170, -0.314, -0.467); at (0.279, 0.342, -5.193)
H24: force (0.597, -1.058, -0.442); at (-0.659, 0.338, -0.716)
H25: force (-0.102, 0.635, 0.553); at (1.317, -2.053, -0.639)
H26: force (1.840, -1.127, 1.466); at (-0.794, 0.438, 1.339)
H27: force (-1.105, 0.993, 0.742); at (-0.548, 0.616, 3.843)
H28: force (-1.291, 0.671, -1.281); at (2.629, -2.179, 3.933)
H29: force (-0.532, 0.538, 0.695); at (2.372, -2.496, 1.416)

Bond to hydrogen, length, relaxed length, force on H away from its neighbour:
C1–H17 1.041 1.083 1.587
C1–H18 1.020 1.080 2.529
C2–H19 1.131 1.085 -1.209
C3–H20 1.191 1.091 -2.245
C4–H21 1.095 1.089 -0.227
C4–H22 1.113 1.090 -0.502
C4–H23 1.053 1.089 1.285
C6–H24 1.131 1.084 -1.287
C7–H25 1.112 1.085 -0.760
C9–H26 1.180 1.081 -2.601
C10–H27 1.038 1.079 1.645
C15–H28 1.145 1.078 -1.917
C16–H29 1.116 1.082 -1.007

C=C(CO/C=C\OC(F)(F)F)S(C)(=O)=O

Energy above the relaxed shape: 3.900 eV

C1: force (1.027, -1.235, -0.240); at (-1.550, 0.205, -2.444)
C2: force (-2.534, 1.327, -1.210); at (-1.402, -0.361, -1.233)
C3: force (5.595, 1.022, -2.333); at (-1.000, -1.684, -0.830)
O4: force (-5.793, -1.916, -0.167); at (0.303, -1.545, 0.069)
C5: force (-0.814, -2.159, -5.346); at (1.189, -0.879, -0.596)
C6: force (5.242, 3.252, 1.503); at (2.237, -0.538, 0.025)
O7: force (-0.537, 2.515, 2.482); at (2.303, -0.611, 1.393)
C8: force (1.598, -4.017, 1.343); at (2.751, 0.633, 2.042)
F9: force (0.119, -0.102, -0.389); at (2.194, 1.731, 1.653)
F10: force (-1.126, 1.423, 0.307); at (4.094, 0.574, 1.802)
F11: force (-0.162, -0.196, -3.297); at (2.617, 0.550, 3.444)
S12: force (2.861, -1.090, 11.226); at (-2.406, 0.415, -0.130)
C13: force (-3.011, -1.750, 0.891); at (-1.116, 1.092, 1.110)
O14: force (0.415, 0.094, -3.334); at (-3.116, -0.461, 0.844)
O15: force (-3.088, 3.834, -3.517); at (-2.972, 1.599, -0.516)
H16: force (-0.154, 1.092, -0.384); at (-1.148, -0.457, -3.224)
H17: force (0.344, -0.940, -0.233); at (-2.034, 1.193, -2.556)
H18: force (-0.492, -0.745, 1.215); at (-0.581, -2.058, -1.810)
H19: force (-1.275, -1.718, 1.668); at (-1.799, -2.188, -0.442)
H20: force (-0.190, 0.918, 2.243); at (1.253, -1.079, -1.759)
H21: force (-0.692, -0.366, 0.127); at (3.139, -0.120, -0.454)
H22: force (-0.208, -0.539, -1.097); at (-1.592, 1.635, 1.964)
H23: force (0.592, -1.023, 0.402); at (-0.587, 0.275, 1.518)
H24: force (2.282, 2.322, -1.858); at (-0.479, 1.702, 0.633)

Bond to hydrogen, length, relaxed length, force on H away from its neighbour:
C1–H16 1.099 1.083 -0.441
C1–H17 1.106 1.081 -0.967
C3–H18 1.130 1.093 -0.990
C3–H19 1.021 1.086 2.479
C5–H20 1.182 1.082 -2.373
C6–H21 1.104 1.077 -0.759
C13–H22 1.118 1.089 -1.011
C13–H23 1.055 1.085 1.244
C13–H24 1.003 1.086 3.746

C=C[C@H](CC)S/C=C/CO

Energy above the relaxed shape: 0.383 eV

C1: force (-2.785, 0.567, -5.855); at (0.293, 0.952, 2.068)
C2: force (-0.014, 0.092, -0.110); at (-0.497, -0.003, 1.577)
C3: force (0.000, -0.033, 0.007); at (-1.160, 0.062, 0.243)
C4: force (-0.018, 0.033, 0.015); at (-2.662, -0.201, 0.328)
C5: force (0.021, -0.012, -0.023); at (-3.391, 0.870, 1.129)
S6: force (0.008, -0.001, -0.010); at (-0.468, -1.211, -0.871)
C7: force (-0.021, 0.006, 0.044); at (1.195, -0.676, -0.980)
C8: force (0.001, -0.015, -0.051); at (1.926, -0.819, -2.086)
C9: force (-0.002, -0.001, -0.015); at (3.385, -0.481, -2.173)
O10: force (0.006, -0.003, 0.016); at (3.958, -0.070, -0.950)
H11: force (2.869, -0.602, 6.033); at (0.700, 0.868, 2.924)
H12: force (-0.057, -0.019, -0.078); at (0.494, 1.855, 1.506)
H13: force (0.003, -0.004, 0.010); at (-0.680, -0.908, 2.149)
H14: force (0.002, 0.003, 0.005); at (-0.981, 1.036, -0.216)
H15: force (-0.007, -0.006, -0.011); at (-3.066, -0.251, -0.684)
H16: force (-0.004, -0.015, 0.001); at (-2.819, -1.182, 0.781)
H17: force (0.002, -0.009, 0.005); at (-3.260, 1.852, 0.673)
H18: force (-0.013, 0.002, -0.002); at (-4.457, 0.659, 1.172)
H19: force (0.002, 0.005, 0.008); at (-3.013, 0.923, 2.148)
H20: force (-0.004, -0.001, -0.010); at (1.624, -0.263, -0.075)
H21: force (0.013, 0.008, 0.018); at (1.472, -1.213, -2.990)
H22: force (-0.002, 0.008, -0.001); at (3.928, -1.335, -2.593)
H23: force (-0.001, -0.011, 0.004); at (3.528, 0.353, -2.862)
H24: force (0.003, 0.008, -0.004); at (3.892, -0.803, -0.334)

Bond to hydrogen, length, relaxed length, force on H away from its neighbour:
C1–H11 0.952 1.081 6.707
C1–H12 1.082 1.082 0.014
C2–H13 1.086 1.086 0.008
C3–H14 1.092 1.092 0.001
C4–H15 1.091 1.091 0.013
C4–H16 1.092 1.092 0.014
C5–H17 1.091 1.091 -0.010
C5–H18 1.088 1.088 0.012
C5–H19 1.088 1.088 0.008
C7–H20 1.083 1.083 -0.010
C8–H21 1.086 1.086 -0.023
C9–H22 1.096 1.096 -0.007
C9–H23 1.091 1.091 -0.011
O10–H24 0.960 0.960 -0.009